**Computed geometry (gas phase, Å, at the energy minimum)**

C#CC[C@@H](CO)CC(C)(C)C, C10H18O:

Rotational constants (GHz): 1.786, 0.594, 0.517

29
C#CC[C@@H](CO)CC(C)(C)C
C 0.046 2.072 -0.672
H -2.292 -0.873 0.977
H -0.699 -2.764 0.670
H 0.567 2.932 -1.094
C 0.178 0.916 -2.868
C -0.276 -0.430 -0.837
C -1.481 -0.245 1.356
C -1.475 -0.313 2.818
H 2.269 0.502 -0.151
H -0.889 1.074 -3.033
H 0.092 -1.309 -1.374
H 0.645 -0.084 1.099
H 0.473 0.013 -3.404
H 0.716 1.759 -3.304
H -1.330 -0.330 -1.115
C 1.990 0.597 -1.200
O 0.585 -2.416 2.266
H -0.064 -2.055 2.876
H 0.268 2.042 0.395
H 2.532 1.451 -1.610
C 0.163 -2.142 0.946
H -1.716 0.779 1.063
C -1.462 -0.374 4.023
H 2.329 -0.299 -1.723
C 0.485 0.791 -1.378
C -0.170 -0.677 0.678
H 0.995 -2.436 0.307
H -1.026 2.238 -0.795
H -1.451 -0.419 5.084

C#CC[C@@H](CO)CC(C)=O, C8H12O2:

Rotational constants (GHz): 1.774, 0.868, 0.769

22
C#CC[C@@H](CO)CC(C)=O
C -0.602 -0.881 -0.226
H -0.050 3.313 -2.236
C -0.140 2.864 -1.252
C 2.532 -0.852 1.499
H 0.028 0.976 0.696
C -0.298 1.372 -1.376
H 0.757 3.080 -0.669
C -1.270 -1.542 0.977
O -0.799 -1.077 2.229
C 0.820 -1.410 -0.473
C -0.637 0.633 -0.100
H 0.153 -1.209 2.258
C 1.766 -1.107 0.602
H -1.160 -2.630 0.900
H -1.636 0.962 0.203
H 1.197 -0.988 -1.404
H 0.778 -2.493 -0.606
H -2.335 -1.316 0.965
H -0.984 3.295 -0.715
O -0.163 0.802 -2.437
H -1.180 -1.163 -1.109
H 3.223 -0.630 2.275

C#CC[C@@H](CO)COC(C)=O, C8H12O3:

Rotational constants (GHz): 1.859, 0.638, 0.551

23
C#CC[C@@H](CO)COC(C)=O
O -1.453 -0.616 0.284
C -1.684 -1.997 2.160
C 1.470 -0.178 -0.425
H 0.501 0.795 -2.050
H 2.832 4.271 -0.570
H 2.338 0.477 -0.472
H -1.418 -2.979 2.531
H -1.304 -1.229 2.831
C 0.267 0.559 -1.008
H -0.807 -1.224 -1.590
C 1.106 2.816 -0.360
H -1.805 0.242 -1.504
O 1.791 -1.349 -1.141
C 0.002 1.866 -0.251
C -1.095 -1.801 0.797
C -0.983 -0.301 -1.044
H -0.185 1.645 0.802
H 1.173 -2.032 -0.856
O -0.388 -2.601 0.230
H -0.905 2.334 -0.638
C 2.026 3.588 -0.473
H 1.287 -0.400 0.634
H -2.765 -1.888 2.112

C#CC[C@@H](CO)CSC, C7H12OS:

Rotational constants (GHz): 2.129, 0.804, 0.705

21
C#CC[C@@H](CO)CSC
O 0.146 2.031 1.285
C -0.347 -0.975 0.306
H 1.398 0.240 -0.044
S -0.482 -0.944 2.109
C 0.351 0.212 -0.355
H 1.305 -1.148 3.636
C 0.343 0.015 -1.880
H 0.916 0.818 -2.346
H 0.145 -1.908 0.023
C -2.122 -0.022 -2.902
C -1.004 -0.003 -2.452
H 0.844 -0.921 -2.132
H -1.378 -1.030 -0.049
H -0.220 1.420 1.935
H 1.713 -1.925 2.098
H 1.796 -0.148 2.259
H -3.102 -0.038 -3.310
C -0.265 1.560 0.015
H 0.060 2.313 -0.702
H -1.357 1.497 -0.049
C 1.260 -1.047 2.555

C#CC[C@@H](CO)Cc1ccc(Cl)cc1, C12H13ClO:

Rotational constants (GHz): 1.341, 0.269, 0.243

27
C#CC[C@@H](CO)Cc1ccc(Cl)cc1
C 0.278 -2.329 1.660
C 1.341 3.091 -0.377
C -1.952 -1.519 -0.227
H 1.975 -0.890 0.178
C 0.938 -0.678 -0.090
C 1.467 1.778 0.059
O -0.447 -2.468 2.874
C -1.432 -0.672 0.846
C 0.063 1.028 -1.732
H 0.656 -1.380 -0.878
H 1.835 3.899 0.142
H -1.576 0.374 0.571
C 0.054 -0.925 1.136
H 2.071 1.566 0.932
C 0.567 3.358 -1.498
H -0.670 2.564 -3.054
H -0.065 -3.055 0.917
C -0.074 2.337 -2.183
H 0.345 -0.227 1.926
H 1.348 -2.487 1.831
C 0.831 0.730 -0.608
H -2.003 -0.857 1.755
H -2.730 -2.844 -1.895
Cl 0.401 4.992 -2.048
C -2.354 -2.226 -1.118
H -0.443 0.228 -2.257
H -0.425 -3.387 3.141

C#CC[C@@H](CO)Cc1cccs1, C10H12OS:

Rotational constants (GHz): 1.763, 0.426, 0.382

24
C#CC[C@@H](CO)Cc1cccs1
H -1.412 4.200 -3.035
H 1.908 -1.771 1.299
C -0.905 3.098 -1.120
H -1.084 0.401 1.857
H 1.369 -4.321 0.870
C -1.174 3.677 -2.143
C 0.688 0.544 -1.106
C 0.920 -2.162 1.106
H 0.350 2.734 0.516
H -1.195 -4.687 0.438
S -1.593 -2.295 0.712
C -0.584 2.356 0.098
H 0.661 0.474 1.658
H -1.367 0.488 -0.617
H -1.367 2.533 0.837
C -0.448 0.848 -0.148
H 0.525 1.081 -2.043
O 1.904 0.962 -0.490
H 2.607 0.892 -1.135
C -0.697 -3.754 0.638
H 0.714 -0.529 -1.312
C 0.630 -3.535 0.868
C -0.187 -1.361 1.057
C -0.262 0.126 1.194